Isomers (calculated, gas phase, 298.15 K)

**C9H9N7O (±1.1 kJ/mol)**

| isomer | relative enthalpy (kJ/mol) |
| --- | --- |
| NC(=O)Nc1cnc(/C=C/n2cncn2)nc1 | 0.0 |
| NC(=O)Nc1cnc(/C=C\n2cncn2)nc1 | 18.4 |

**C11H13NO3S (±3 kJ/mol)**

| isomer | relative enthalpy (kJ/mol) |
| --- | --- |
| CS(=O)(=O)[C@H]1CC(=O)N(c2ccccc2)C1 | 0.0 |
| CS(=O)(=O)N1C[C@H](c2ccccc2)CC1=O | 1.4 |
| C[S@](=O)C(=O)CCC(=O)c1ccc(N)cc1 | 74.8 |
| COc1ccc([C@H]2C(=O)N[C@@H]2[S@@](C)=O)cc1 | 160.6 |

**C10H7F (±0.9 kJ/mol)**

| isomer | relative enthalpy (kJ/mol) |
| --- | --- |
| C#C/C=C/c1ccc(F)cc1 | 0.0 |
| C#C/C=C\c1ccc(F)cc1 | 2.0 |

**C15H20O2 (±3 kJ/mol)**

| isomer | relative enthalpy (kJ/mol) |
| --- | --- |
| C=CCCC(=O)O[C@H](C)Cc1ccc(C)cc1 | 0.0 |
| CC(C)(C)COC(=O)/C=C/Cc1ccccc1 | 1.0 |
| CC(C)(C)COC(=O)c1cccc(C2CC2)c1 | 22.9 |
| CC(C)(C)[C@H]1CC[C@@H](Oc2ccccc2)C1=O | 23.9 |
| C=C[C@H](OC/C=C\COC)c1ccc(C)cc1 | 218.2 |